Calculated geometry and vibrations of CCOc1cc(C=O)nnn1, C6H7N3O2 (gas phase, Å, at the energy minimum):

Vibrational wavenumbers, cm⁻¹: 63, 89, 118, 126, 192, 211, 236, 263, 338, 432, 440, 465, 616, 641, 680, 790, 819, 826, 894, 914, 975, 1022, 1031, 1054, 1069, 1139, 1175, 1186, 1244, 1307, 1333, 1388, 1400, 1428, 1468, 1496, 1507, 1527, 1566, 1636, 1768, 3006, 3056, 3073, 3118, 3138, 3146, 3225
Zero-point energy: 3.635 eV
Entropy at 298.15 K (vibrations below 60 cm^-1 counted as 60): 417.4 J/(mol K)
Rotational constants (GHz): 2.589, 0.608, 0.496

18
CCOc1cc(C=O)nnn1 C6H7N3O2
H 2.0949 -1.8274 -2.3778
N -1.5957 2.0963 1.2307
C 0.2107 0.5370 1.3433
O 0.5255 -0.7964 -0.5517
O 0.5821 1.6612 3.9557
N -1.1961 0.7205 -0.5708
C -0.5607 1.5310 1.8840
C 0.1138 -1.1622 -1.8870
H -0.9112 -1.5263 -1.8477
C -0.3095 2.0699 3.2530
H 0.8102 -2.5261 -3.3689
H -1.0000 2.8657 3.5665
H 1.0387 0.0908 1.8727
C -0.1678 0.1572 0.0561
H 0.1310 -0.2726 -2.5135
N -1.8943 1.6847 0.0277
H 1.0493 -3.0877 -1.7113
C 1.0790 -2.2157 -2.3609